Computed conformers of Cc1c[nH]cc1NC(=O)[C@@H]1C[C@@H]([Si](C)(C)C)[C@@H]1C(=O)NCCO (isolated molecules, atoms numbered as in the SMILES, hydrogens last, ±0.1 kcal/mol):

{"conformer": "1", "shape": "C5-C6-N7-C8 13°; C6-N7-C8-O9 -10°; N7-C8-C10-C11 34°; C11-C12-Si13-C14 172°; C12-C17-C18-O19 -14°", "delta_e_kcal_per_mol": 0.00}
{"conformer": "2", "shape": "C5-C6-N7-C8 7°; C6-N7-C8-O9 -1°; N7-C8-C10-C11 -4°; C11-C12-Si13-C14 169°; C12-C17-C18-O19 6°; hydrogen bond N20-H···O9 2.16 Å", "delta_e_kcal_per_mol": 2.80}
{"conformer": "3", "shape": "C5-C6-N7-C8 -12°; C6-N7-C8-O9 3°; N7-C8-C10-C11 -163°; C11-C12-Si13-C14 -69°; C12-C17-C18-O19 117°; hydrogen bond N20-H···O9 2.14 Å; hydrogen bond O23-H···O9 1.99 Å", "delta_e_kcal_per_mol": 2.94}
{"conformer": "4", "shape": "C5-C6-N7-C8 21°; C6-N7-C8-O9 -10°; N7-C8-C10-C11 31°; C11-C12-Si13-C14 -59°; C12-C17-C18-O19 30°; hydrogen bond N20-H···O9 2.24 Å", "delta_e_kcal_per_mol": 3.94}
{"conformer": "5", "shape": "C5-C6-N7-C8 3°; C6-N7-C8-O9 -2°; N7-C8-C10-C11 -22°; C11-C12-Si13-C14 51°; C12-C17-C18-O19 -49°", "delta_e_kcal_per_mol": 5.26}